## Computed interaction energies (gas phase, molecules kept rigid in the shapes that they have in contact, zero with the same shapes far apart, from a machine-learned potential, ±0.1 kcal/mol)

### C=NOC(C)=O and hydrogen bromide, Br, O···Br

distance (Å): interaction energy (kcal/mol)
3.05: -4.0
3.25: -6.1
3.45: -6.6
3.65: -6.3
3.85: -5.7
4.15: -4.6
4.45: -3.6
4.95: -2.4
5.45: -1.6
6.45: -0.7
7.45: -0.4
9.45: -0.1

### chloromethane, CCl and indole, c1ccc2[nH]ccc2c1, Cl···N

2.99: -2.8
3.19: -5.1
3.39: -5.6
3.59: -5.3
3.79: -4.7
4.09: -3.7
4.39: -2.8
4.89: -1.8
5.39: -1.2
6.39: -0.6
7.39: -0.3
9.39: -0.1

### CC(=N)N(C)C and ethanol, CCO, N···H

1.50: -4.2
1.70: -8.7
1.90: -9.6
2.10: -9.1
2.30: -8.0
2.60: -6.2
2.90: -4.7
3.40: -2.9
3.90: -1.9
4.90: -0.8
5.90: -0.4
7.90: -0.2

### toluene, Cc1ccccc1 and cyclopentadiene, C1=CCC=C1, C···C

3.17: -2.1
3.37: -4.0
3.57: -4.4
3.77: -4.2
3.97: -3.6
4.27: -2.8
4.57: -2.1
5.07: -1.2
5.57: -0.7
6.57: -0.3
7.57: -0.1
9.57: 0.0

### CN(C=O)CO and c1cnc[nH]1, H···N

1.51: -7.6
1.71: -12.7
1.91: -13.8
2.11: -13.2
2.31: -11.9
2.61: -9.7
2.91: -7.7
3.41: -5.2
3.91: -3.5
4.91: -1.7
5.91: -0.9
7.91: -0.3

### N/C=N/CN and hydrogen fluoride, F, N···H

1.20: -3.6
1.40: -15.5
1.60: -18.0
1.80: -16.7
2.00: -14.3
2.30: -10.5
2.60: -7.3
3.10: -4.0
3.60: -2.2
4.60: -0.8
5.60: -0.3
7.60: -0.1